Conformers (calculated, isolated molecules, atoms numbered as in the SMILES, hydrogens last, from a machine-learned potential, ±0.4 kJ/mol)

CC(C)(C)c1cccc(Cc2ccc(F)cc2)c1:

conformer,shape,energy above the lowest (kJ/mol)
1,C1-C2-C5-C6 -1°; C8-C9-C10-C11 -127°; C9-C10-C11-C12 54°,0.0
2,C1-C2-C5-C6 60°; C8-C9-C10-C11 120°; C9-C10-C11-C12 -55°,0.1
3,C1-C2-C5-C6 58°; C8-C9-C10-C11 114°; C9-C10-C11-C12 -46°,0.2
4,C1-C2-C5-C6 2°; C8-C9-C10-C11 113°; C9-C10-C11-C12 146°,0.4
5,C1-C2-C5-C6 124°; C8-C9-C10-C11 61°; C9-C10-C11-C12 -124°,0.8

Nc1ccc(/C=N\C(=O)CC(F)(F)F)cc1:

conformer,shape,energy above the lowest (kJ/mol)
1,H17-N1-C2-C3 23°; C4-C5-C6-N7 166°; C6-N7-C8-O9 99°; N7-C8-C10-C11 175°; C8-C10-C11-F12 -58°,0.0
2,H17-N1-C2-C3 -23°; C4-C5-C6-N7 168°; C6-N7-C8-O9 98°; N7-C8-C10-C11 173°; C8-C10-C11-F12 -58°,0.2
3,H17-N1-C2-C3 -160°; C4-C5-C6-N7 166°; C6-N7-C8-O9 79°; N7-C8-C10-C11 84°; C8-C10-C11-F12 59°,1.1
4,H17-N1-C2-C3 23°; C4-C5-C6-N7 16°; C6-N7-C8-O9 -97°; N7-C8-C10-C11 53°; C8-C10-C11-F12 -71°,4.0

CC(=O)C/C=C\N(C)C:

conformer,shape,energy above the lowest (kJ/mol)
1,C1-C2-C4-C5 62°; C2-C4-C5-C6 85°; C5-C6-N7-C8 154°,0.0
2,C1-C2-C4-C5 74°; C2-C4-C5-C6 87°; C5-C6-N7-C8 -147°,3.7
3,C1-C2-C4-C5 83°; C2-C4-C5-C6 -126°; C5-C6-N7-C8 -71°,4.3
4,C1-C2-C4-C5 -84°; C2-C4-C5-C6 119°; C5-C6-N7-C8 -160°,4.3

CS(=O)(=O)COCOCB(O)O:

conformer,shape,energy above the lowest (kJ/mol)
1,C1-S2-C5-O6 60°; S2-C5-O6-C7 91°; C5-O6-C7-O8 67°; O6-C7-O8-C9 67°; C7-O8-C9-B10 178°; hydrogen bond O11-H···O8 2.18 Å,0.0
2,C1-S2-C5-O6 -61°; S2-C5-O6-C7 -91°; C5-O6-C7-O8 167°; O6-C7-O8-C9 -72°; C7-O8-C9-B10 -173°; hydrogen bond O11-H···O8 2.17 Å,11.0
3,C1-S2-C5-O6 -147°; S2-C5-O6-C7 -84°; C5-O6-C7-O8 67°; O6-C7-O8-C9 77°; C7-O8-C9-B10 -171°; hydrogen bond O11-H···O4 2.05 Å,19.9
4,C1-S2-C5-O6 -58°; S2-C5-O6-C7 -178°; C5-O6-C7-O8 -180°; O6-C7-O8-C9 73°; C7-O8-C9-B10 -93°; hydrogen bond O11-H···O6 2.08 Å,20.8

C=CN[C@@H](C=C)CCO:

conformer,shape,energy above the lowest (kJ/mol)
1,C1-C2-N3-C4 11°; C2-N3-C4-C5 72°; N3-C4-C5-C6 4°; N3-C4-C7-C8 64°; C4-C7-C8-O9 -70°,0.0
2,C1-C2-N3-C4 -144°; C2-N3-C4-C5 65°; N3-C4-C5-C6 -117°; N3-C4-C7-C8 62°; C4-C7-C8-O9 -70°,1.5
3,C1-C2-N3-C4 -18°; C2-N3-C4-C5 137°; N3-C4-C5-C6 126°; N3-C4-C7-C8 55°; C4-C7-C8-O9 59°,4.8
4,C1-C2-N3-C4 146°; C2-N3-C4-C5 74°; N3-C4-C5-C6 10°; N3-C4-C7-C8 -65°; C4-C7-C8-O9 65°,5.3
5,C1-C2-N3-C4 -151°; C2-N3-C4-C5 79°; N3-C4-C5-C6 -2°; N3-C4-C7-C8 64°; C4-C7-C8-O9 65°,5.4

N#C[C@@](O)(COC(F)(F)F)C1CCC1:

conformer,shape,energy above the lowest (kJ/mol)
1,C2-C3-O4-H15 67°; C2-C3-C5-O6 -66°; C3-C5-O6-C7 180°; C5-O6-C7-F8 179°; C2-C3-C11-C12 172°,0.0
2,C2-C3-O4-H15 65°; C2-C3-C5-O6 -64°; C3-C5-O6-C7 177°; C5-O6-C7-F8 59°; C2-C3-C11-C12 -48°,4.5
3,C2-C3-O4-H15 174°; C2-C3-C5-O6 -176°; C3-C5-O6-C7 -177°; C5-O6-C7-F8 62°; C2-C3-C11-C12 52°,4.7
4,C2-C3-O4-H15 -69°; C2-C3-C5-O6 62°; C3-C5-O6-C7 176°; C5-O6-C7-F8 179°; C2-C3-C11-C12 -47°,5.6
5,C2-C3-O4-H15 44°; C2-C3-C5-O6 62°; C3-C5-O6-C7 177°; C5-O6-C7-F8 60°; C2-C3-C11-C12 67°,7.1